## Fish of single atoms of C, Cl and Mg, C4Cl6Mg4, computed

Start (Å):
Cl (4.36, 1.07, 0.02); Cl (2.22, 1.99, 0.04); C (0.22, 2.91, 0.00); C (-1.52, 1.97, 0.03); Cl (-3.06, 0.49, 0.03); C (-4.73, -0.87, -0.00); C (-6.23, -2.13, -0.03); Mg (-6.21, -0.03, -0.01); Cl (-6.27, 2.21, -0.08); Cl (-4.69, 0.99, -0.10); Cl (-1.27, -1.83, -0.06); Mg (0.31, -2.85, 0.03); Mg (2.29, -1.95, -0.03); Mg (4.13, -0.93, 0.02)

Relaxed: Mg3Cl2, C2Cl2Mg and C2Cl2
Energy released: 713 kcal/mol, ±2%

Relaxed positions (Å):
Cl (5.73, 1.11, 0.04); Cl (2.06, 2.25, 0.07); C (0.63, 1.46, 0.06); C (-0.43, 0.89, 0.06); Cl (-1.90, 0.15, 0.06); C (-4.86, -1.02, 0.05); C (-6.11, -1.17, -0.02); Mg (-5.77, 0.94, -0.06); Cl (-7.25, 2.73, -0.09); Cl (-4.66, 2.98, -0.18); Cl (-2.92, -3.81, -0.07); Mg (-0.83, -3.13, -0.05); Mg (1.75, -1.96, -0.02); Mg (4.11, -0.40, 0.01)

Heated to 2200 K, 1.5 ps at each temperature: C2Cl2Mg, C2Cl2, Mg2Cl and MgCl

## Spiral of single atoms of Ca and F, Ca17F12

Start (Å):
F (-0.46, 1.20, 0.06); Ca (-2.09, -0.08, 0.02); F (-1.69, -2.10, 0.02); Ca (0.28, -3.07, -0.02); F (2.23, -2.59, 0.01); Ca (3.75, -1.18, -0.06); Ca (4.13, 0.80, -0.06); Ca (3.46, 2.82, 0.09); Ca (2.10, 4.35, 0.10); F (-0.08, 4.98, 0.02); Ca (-2.15, 5.02, -0.06); F (-3.90, 4.05, 0.02); Ca (-5.22, 2.41, 0.03); F (-5.96, 0.37, 0.03); F (-5.91, -1.63, -0.03); F (-5.46, -3.59, -0.01); Ca (-4.09, -5.36, -0.02); Ca (-2.31, -6.45, 0.01); Ca (-0.37, -6.99, -0.07); F (1.89, -7.05, -0.12); Ca (3.87, -6.32, 0.04); Ca (5.41, -5.23, -0.02); Ca (6.92, -3.67, 0.05); Ca (7.92, -1.76, -0.03); F (8.02, 0.34, 0.07); F (7.89, 2.36, 0.03); Ca (7.21, 4.47, 0.06); Ca (6.05, 6.20, 0.01); F (4.66, 7.62, 0.01)

Relaxed: Ca17F12
Energy released: 1367 kcal/mol, ±2%

Heated to 2200 K, 1.5 ps at each temperature: Ca15F11 and Ca2F

## Wheel of single atoms of C, H, N and O, C7H8N6O6

Start (Å):
H (3.14, 0.03, -0.05); C (2.87, 1.03, -0.01); C (2.39, 2.06, -0.02); C (1.55, 2.87, 0.11); H (0.55, 3.12, -0.00); C (-0.72, 3.17, 0.10); O (-1.67, 2.75, 0.09); H (-2.42, 2.09, 0.06); O (-2.93, 1.11, 0.12); N (-3.21, 0.03, 0.10); O (-2.91, -1.09, 0.00); O (-2.54, -2.07, 0.02); H (-1.71, -2.87, -0.02); H (-0.64, -3.19, -0.02); O (0.59, -3.22, -0.02); H (1.64, -2.85, 0.02); C (2.55, -1.99, 0.02); N (3.07, -1.18, -0.08); N (-2.21, -0.07, 0.04); C (-1.16, -0.02, 0.01); C (-0.02, 0.06, 0.04); H (1.18, 0.03, -0.06); N (2.20, -0.02, 0.02); O (0.06, -2.30, -0.01); H (-0.12, -1.02, 0.01); N (-0.02, 1.07, -0.08); N (-0.02, 2.27, 0.04)

Relaxed: C2H3N4O3, C3H3N, H2O2, CO (carbon monoxide) and CN
Energy released: 9315 kJ/mol, ±2%

Heated to 2200 K, 1.5 ps at each temperature: C3H2N4O, C3H3N, H2O2, CO (carbon monoxide), NO and HO